Conformers (calculated, isolated molecules, atoms numbered as in the SMILES, hydrogens last, ±0.4 kJ/mol):

COC[C@H](Cl)c1ccc(OC)cc1:

conformer,shape,energy above the lowest (kJ/mol)
1,C1-O2-C3-C4 -176°; O2-C3-C4-Cl5 -173°; C3-C4-C6-C7 -112°; C8-C9-O10-C11 -1°,0.0
2,C1-O2-C3-C4 -176°; O2-C3-C4-Cl5 -173°; C3-C4-C6-C7 68°; C8-C9-O10-C11 -179°,0.0
3,C1-O2-C3-C4 -98°; O2-C3-C4-Cl5 -172°; C3-C4-C6-C7 -108°; C8-C9-O10-C11 0°,1.1
4,C1-O2-C3-C4 177°; O2-C3-C4-Cl5 -65°; C3-C4-C6-C7 -111°; C8-C9-O10-C11 -1°,1.5
5,C1-O2-C3-C4 177°; O2-C3-C4-Cl5 -65°; C3-C4-C6-C7 -108°; C8-C9-O10-C11 -179°,1.9

COC[C@H](Cl)c1cccs1:

conformer,shape,energy above the lowest (kJ/mol)
1,C1-O2-C3-C4 -175°; O2-C3-C4-Cl5 -174°; C3-C4-C6-C7 -121°,0.0
2,C1-O2-C3-C4 -97°; O2-C3-C4-Cl5 -172°; C3-C4-C6-C7 -109°,1.1
3,C1-O2-C3-C4 174°; O2-C3-C4-Cl5 -66°; C3-C4-C6-C7 -126°,1.6
4,C1-O2-C3-C4 176°; O2-C3-C4-Cl5 64°; C3-C4-C6-C7 -135°,3.1
5,C1-O2-C3-C4 -176°; O2-C3-C4-Cl5 -173°; C3-C4-C6-C7 65°,3.2

COCC[C@H](Cl)C#N:

conformer,shape,energy above the lowest (kJ/mol)
1,C1-O2-C3-C4 -178°; O2-C3-C4-C5 57°; C3-C4-C5-Cl6 -178°,0.0
2,C1-O2-C3-C4 179°; O2-C3-C4-C5 -57°; C3-C4-C5-Cl6 -65°,0.2
3,C1-O2-C3-C4 -79°; O2-C3-C4-C5 -57°; C3-C4-C5-Cl6 -68°,7.4
4,C1-O2-C3-C4 179°; O2-C3-C4-C5 178°; C3-C4-C5-Cl6 64°,8.6
5,C1-O2-C3-C4 179°; O2-C3-C4-C5 176°; C3-C4-C5-Cl6 -178°,9.9

COCC[C@H](Cl)C(C)(C)C:

conformer,shape,energy above the lowest (kJ/mol)
1,C1-O2-C3-C4 179°; O2-C3-C4-C5 -61°; C3-C4-C5-Cl6 -66°; C4-C5-C7-C8 -180°,0.0
2,C1-O2-C3-C4 -177°; O2-C3-C4-C5 -172°; C3-C4-C5-Cl6 -62°; C4-C5-C7-C8 -179°,5.0
3,C1-O2-C3-C4 -77°; O2-C3-C4-C5 -59°; C3-C4-C5-Cl6 -70°; C4-C5-C7-C8 57°,6.2
4,C1-O2-C3-C4 -179°; O2-C3-C4-C5 91°; C3-C4-C5-Cl6 66°; C4-C5-C7-C8 -50°,11.2